Electron affinities of radicals, computed (gas phase, 298.15 K, ±3 kJ/mol):

{"radical": "[CH2]C(=O)Oc1cc(C(N)=O)ccc1N(C)C", "anion": "[CH2-]C(=O)Oc1cc(C(N)=O)ccc1N(C)C", "electron_affinity_kj_per_mol": 236.1}
{"radical": "[CH2]C(=O)Oc1cc(C=O)ccc1C(C)C", "anion": "[CH2-]C(=O)Oc1cc(C=O)ccc1C(C)C", "electron_affinity_kj_per_mol": 238.2}
{"radical": "CC(=O)Oc1cc(C([NH])=O)ccc1N(C)C", "anion": "CC(=O)Oc1cc(C([NH-])=O)ccc1N(C)C", "electron_affinity_kj_per_mol": 295.3}